Calculated reaction enthalpies from bond strengths (isolated molecules, 298.15 K, bond dissociation enthalpies in kJ/mol, ±3 kJ/mol)

N#CCCCCCCc1ccccc1 + hydrogen fluoride (F) → N#CCCCF + CCCc1ccccc1: ΔH 47 kJ/mol
  broken: C-C in N#CCCCCCCc1ccccc1 376, F-H in hydrogen fluoride (F) 570
  formed: C-F in N#CCCCF 474, C-H in CCCc1ccccc1 425